# Electron affinities of radicals (computed, isolated molecules, 298.15 K, ±0.03 eV)

radical: anion | electron affinity (eV)
- [CH2]C(=O)NCC(=O)C=C(O)c1ccncc1: [CH2-]C(=O)NCC(=O)C=C(O)c1ccncc1 | 2.079
- CC(=O)[N]CC(=O)C=C(O)c1ccncc1: CC(=O)[N-]CC(=O)C=C(O)c1ccncc1 | 3.395
- CC(=O)N[CH]C(=O)C=C(O)c1ccncc1: CC(=O)N[CH-]C(=O)C=C(O)c1ccncc1 | 2.522
- CC(=O)NCC(=O)C=C([O])c1ccncc1: CC(=O)NCC(=O)C=C([O-])c1ccncc1 | 3.639